Conformers, computed (isolated molecules, atoms numbered as in the SMILES, hydrogens last, machine-learned potential, ±0.1 kcal/mol):

CS(=O)(=O)[C@@]1(CCCc2ccccc2)CC[C@@H]2N[C@@H]2C1

conformer	shape	relative energy (kcal/mol)
1	C1-S2-C5-C6 -52°; S2-C5-C6-C7 -169°; C5-C6-C7-C8 -177°; C6-C7-C8-C9 61°; C7-C8-C9-C10 69°	0.00
2	C1-S2-C5-C6 -52°; S2-C5-C6-C7 -168°; C5-C6-C7-C8 -179°; C6-C7-C8-C9 -180°; C7-C8-C9-C10 87°	0.92
3	C1-S2-C5-C6 45°; S2-C5-C6-C7 57°; C5-C6-C7-C8 -173°; C6-C7-C8-C9 67°; C7-C8-C9-C10 72°	1.39
4	C1-S2-C5-C6 -46°; S2-C5-C6-C7 -56°; C5-C6-C7-C8 -178°; C6-C7-C8-C9 177°; C7-C8-C9-C10 -90°	1.67
5	C1-S2-C5-C6 -173°; S2-C5-C6-C7 -173°; C5-C6-C7-C8 179°; C6-C7-C8-C9 -66°; C7-C8-C9-C10 101°	1.93

CS(=O)(=O)[C@@]1(CCCc2ccccc2)CC[C@H]2N[C@H]2C1

conformer	shape	relative energy (kcal/mol)
1	C1-S2-C5-C6 53°; S2-C5-C6-C7 69°; C5-C6-C7-C8 -162°; C6-C7-C8-C9 65°; C7-C8-C9-C10 68°	0.00
2	C1-S2-C5-C6 55°; S2-C5-C6-C7 70°; C5-C6-C7-C8 -160°; C6-C7-C8-C9 65°; C7-C8-C9-C10 -110°	1.02
3	C1-S2-C5-C6 80°; S2-C5-C6-C7 -62°; C5-C6-C7-C8 -152°; C6-C7-C8-C9 65°; C7-C8-C9-C10 71°	1.79
4	C1-S2-C5-C6 83°; S2-C5-C6-C7 -56°; C5-C6-C7-C8 -174°; C6-C7-C8-C9 -180°; C7-C8-C9-C10 74°	2.94
5	C1-S2-C5-C6 -169°; S2-C5-C6-C7 -57°; C5-C6-C7-C8 101°; C6-C7-C8-C9 60°; C7-C8-C9-C10 77°	5.09